# Geometry, computed (gas phase, Å, at the energy minimum)

47
C19H24N2S2
H 2.9642 -1.4568 -3.1030
H -3.5380 3.9525 1.5840
H 3.6279 0.9727 -2.6814
H -0.4991 3.5446 2.2300
C -0.6257 -2.8009 4.9077
C -2.0143 0.7287 3.3667
C -1.6914 1.0550 2.0752
C -0.8928 0.1654 1.3042
H -2.8814 3.4329 3.1302
C 2.0162 -0.5458 -4.8065
C -2.1089 2.3520 1.4183
S 1.8034 -0.1640 -0.7948
H -0.6335 0.4660 0.2990
C -3.2225 3.0808 2.1559
S 0.5429 -2.2091 0.9499
H 1.2077 -3.1026 -3.7623
N -0.2889 -2.5322 3.6677
H -0.3898 -1.1437 -0.9731
H 3.6841 0.8628 -5.0207
H 0.6365 0.4504 -2.7831
C 0.9722 -2.2385 -3.1383
C -0.4270 -1.0214 1.8120
H 0.2241 -3.4683 -1.5291
C 2.6450 1.1519 -3.1206
H -4.0900 2.4401 2.3095
H 2.5657 -1.1864 -5.4946
H -0.0288 -1.9018 -3.4291
C 0.6015 -1.5298 -0.7195
H 0.9994 -0.4489 -5.1935
C 1.6622 0.1270 -2.5677
H -0.2681 -3.7305 5.3317
H 2.1089 1.6047 -5.1937
C 0.9571 -2.6716 -1.6712
H -0.0926 2.7733 0.6972
H 1.9349 -3.0704 -1.3908
C 2.6649 0.8506 -4.6396
N -1.8839 -0.7889 5.2107
H -2.4739 2.0951 0.4187
H -1.1685 4.1766 0.7210
C -1.5481 -0.4841 3.9277
H -2.6218 1.3656 3.9927
C 1.9621 -1.1184 -3.3906
C -1.4259 -1.9272 5.6777
C -0.8914 3.2652 1.2513
H 2.3610 2.1771 -2.8921
H -1.6852 -2.1863 6.6966
C -0.7503 -1.3635 3.1596
SMILES: CC(C)c1cc(S[C@@H]2CC[C@H]3CCC[C@@H]3S2)c2nccnc2c1

47
C19H24N2S2
C -0.7427 4.4538 -2.1897
C -0.2999 1.4987 -1.4226
C 0.0692 0.1936 -1.6494
H 3.0045 -0.1074 1.6726
H 0.2010 4.2798 -1.6716
H 4.4674 -1.9772 2.9289
N -0.4267 -1.9218 -2.6987
H -2.8787 3.0663 0.1668
H 2.8729 -2.3604 5.1676
H -0.8090 -0.6129 2.4975
H -0.2497 -2.6832 1.2640
C 2.6531 -1.0285 2.1350
H 2.8489 -3.4890 3.8266
H -0.9133 -1.4625 0.1933
C -0.7706 -0.6299 -2.4584
C -1.9595 -0.0765 -2.9957
H -1.1834 3.4983 0.3894
H -2.3626 4.7499 0.0036
S 2.6385 -2.3359 0.8715
C 1.1745 -1.8662 -0.0705
S 1.6185 -0.3656 -1.0162
H 0.6227 -1.8166 4.6561
C 3.5486 -1.5056 3.2766
C 1.2979 -0.8559 2.8243
C -0.0513 -1.7062 0.8181
C 2.6598 -2.4541 4.1041
C -2.2933 1.2753 -2.7456
N -2.7991 -0.8210 -3.7667
C -2.0807 3.7152 -0.1915
C 1.2021 -2.0650 3.7676
C -1.4794 2.0645 -1.9749
H 0.6962 -2.8932 3.2730
C -1.2515 -2.6145 -3.4485
H -2.7521 3.7253 -2.2211
H 0.3395 2.1073 -0.7961
H -3.2078 1.6572 -3.1799
H -0.5704 4.3225 -3.2570
H 3.8314 -0.6334 3.8688
H -0.9919 -3.6458 -3.6524
H -1.0338 5.4889 -2.0120
C -2.4399 -2.0642 -3.9812
C -1.8272 3.5043 -1.6838
C 0.1042 -0.6431 1.8984
H 1.4009 0.0437 3.4417
H 0.1974 0.3335 1.4178
H -3.0941 -2.6735 -4.5923
H 1.0196 -2.6688 -0.7874
SMILES: CC(C)c1cc(S[C@@H]2CC[C@H]3CCC[C@H]3S2)c2nccnc2c1

23
C8H10ClNO2S
N 1.0252 -0.2059 2.5157
H 0.3860 0.2519 -4.1326
H -1.2514 1.0232 2.9079
O -1.8936 -0.9666 -2.9425
C -2.0155 0.3818 -0.3332
C -0.8372 -0.2658 -0.6745
C -2.1497 0.8491 0.9713
H 2.2610 -1.5653 1.5740
C 2.3082 -0.6692 2.1815
Cl 3.3070 0.5152 1.2023
H 1.1460 0.7347 -2.5869
O 0.3202 -1.9191 -2.3108
C 0.1971 -0.4632 0.2339
H 2.8858 -0.8499 3.0788
H -3.0565 1.3527 1.2733
C -1.1317 0.6648 1.8934
C 0.0485 0.0020 1.5385
S -0.6039 -0.8234 -2.3346
H 1.0900 -0.9735 -0.0949
C 0.2073 0.5469 -3.1009
H -0.4479 1.4122 -3.0570
H 1.0054 0.4687 3.2622
H -2.8005 0.4986 -1.0651
SMILES: CS(=O)(=O)c1cccc(NCCl)c1

20
C8H8N2O2
C 0.5358 -0.4822 1.7811
H 1.4146 1.9317 -1.1744
H 0.0052 0.4708 1.7369
C -1.8450 1.7226 -1.3750
N 3.1085 0.0298 1.7266
H 1.5756 -0.7875 -0.7895
H -0.7398 3.5719 -1.6485
O -1.4901 0.4364 -1.1079
C 1.9779 -0.2038 1.7818
H -0.7920 -2.9978 -0.0157
H -2.8976 1.9044 -1.4849
H 0.2517 -1.0042 2.6925
C -0.7501 2.5157 -1.4493
C 0.3738 1.6607 -1.2061
C -0.5444 -2.4600 0.9094
N 0.1758 -1.3290 0.6682
C -0.1315 0.4172 -1.0111
O -0.8775 -2.8462 2.0081
H 0.1542 -1.6632 -1.3637
C 0.4948 -0.8875 -0.6784
SMILES: N#CCN(C=O)Cc1ccco1

16
C6H5N3O2
H -2.2096 1.3479 -2.9997
H 3.2377 -0.3034 -0.0972
C 1.0319 -0.2781 0.4584
C -1.0184 0.2001 -0.2481
O 1.5191 -1.0968 2.4896
O -1.8949 0.6300 -1.1556
C 2.4404 -0.4826 0.6034
N 2.7235 -0.9584 1.7834
C -0.8472 -0.6194 1.8851
N -1.6146 -0.1734 0.9098
H -0.6687 1.8806 -2.2711
C 0.5291 -0.6844 1.6745
H -0.8228 0.2279 -2.8883
N 0.2691 0.1808 -0.5472
C -1.3532 1.0465 -2.4075
H -1.3212 -0.9173 2.8105
SMILES: COc1ncc2oncc2n1

19
C6H7F3O2S
H -3.2886 -0.5935 1.5682
C 0.9047 -0.5208 0.4756
H -3.4344 0.9127 2.4881
O -1.7104 1.1454 -1.2379
C 2.6701 0.0886 -1.2479
O 0.3406 0.3519 -1.6496
H 1.2672 -1.4752 -1.4595
H -3.2573 0.9801 0.7200
H 1.1794 -1.4548 0.9541
H -1.1398 -1.2290 0.2906
S -1.1942 0.5538 1.8858
F 3.5773 -0.6695 -0.6199
C -0.7754 0.5026 -0.8759
C -0.5986 -0.2870 0.4136
F 2.7843 1.3312 -0.7869
F 2.9720 0.1001 -2.5426
C -2.9730 0.4465 1.6209
C 1.2906 -0.4857 -1.0008
H 1.3855 0.3026 1.0042
SMILES: CS[C@@H]1C[C@H](C(F)(F)F)OC1=O